Electron affinities of radicals, calculated (isolated molecules, 298.15 K, ±0.4 kcal/mol)

| radical | anion | electron affinity (kcal/mol) |
| --- | --- | --- |
| OB(O)CP[S] | OB(O)CP[S-] | 59.3 |
| [O]B(O)CPS | [O-]B(O)CPS | 79.0 |